# Calculated conformers (gas phase, atoms numbered as in the SMILES, hydrogens last, ±0.004 eV)

## C[C@H](N)C(=O)OCC(N)=O

conformer: shape, ΔE (eV)
1: C1-C2-N3-H15 44°; C1-C2-C4-O5 -10°; C2-C4-O6-C7 -164°; C4-O6-C7-C8 85°; O6-C7-C8-N9 1°; hydrogen bond N9-H···N3 2.29 Å, 0.000
2: C1-C2-N3-H15 74°; C1-C2-C4-O5 -101°; C2-C4-O6-C7 164°; C4-O6-C7-C8 -88°; O6-C7-C8-N9 0°, 0.015
3: C1-C2-N3-H15 179°; C1-C2-C4-O5 105°; C2-C4-O6-C7 178°; C4-O6-C7-C8 -176°; O6-C7-C8-N9 3°, 0.017
4: C1-C2-N3-H15 43°; C1-C2-C4-O5 -142°; C2-C4-O6-C7 162°; C4-O6-C7-C8 -90°; O6-C7-C8-N9 1°, 0.027
5: C1-C2-N3-H15 -77°; C1-C2-C4-O5 93°; C2-C4-O6-C7 175°; C4-O6-C7-C8 173°; O6-C7-C8-N9 -6°, 0.065

## C[S@](=O)CCc1ccc([N+](=O)[O-])cc1

1: C1-S2-C4-C5 166°; S2-C4-C5-C6 62°; C4-C5-C6-C7 -96°; C8-C9-N10-O11 -1°, 0.000
2: C1-S2-C4-C5 173°; S2-C4-C5-C6 -177°; C4-C5-C6-C7 89°; C8-C9-N10-O11 0°, 0.031
3: C1-S2-C4-C5 89°; S2-C4-C5-C6 -74°; C4-C5-C6-C7 -73°; C8-C9-N10-O11 1°, 0.043
4: C1-S2-C4-C5 65°; S2-C4-C5-C6 163°; C4-C5-C6-C7 -80°; C8-C9-N10-O11 -179°, 0.053
5: C1-S2-C4-C5 71°; S2-C4-C5-C6 110°; C4-C5-C6-C7 106°; C8-C9-N10-O11 -1°, 0.079

## C=C[C@H]1CN[C@]2(C(=O)Oc3cccnn3)CCCC[C@@H]2C1

1: C1-C2-C3-C4 2°; N5-C6-C7-O8 -11°; C6-C7-O9-C10 179°; C7-O9-C10-C11 -59°; C2 on C3 equatorial; C7 on C6 axial; C16 on C6 equatorial; C19 on C20 axial; N5 on C6 axial; C7 on C6 equatorial; C21 on C20 equatorial, 0.000
2: C1-C2-C3-C4 120°; N5-C6-C7-O8 145°; C6-C7-O9-C10 176°; C7-O9-C10-C11 89°, 0.048
3: C1-C2-C3-C4 119°; N5-C6-C7-O8 -19°; C6-C7-O9-C10 178°; C7-O9-C10-C11 -63°, 0.053
4: C1-C2-C3-C4 0°; N5-C6-C7-O8 146°; C6-C7-O9-C10 -175°; C7-O9-C10-C11 -65°, 0.058
5: C1-C2-C3-C4 -121°; N5-C6-C7-O8 -20°; C6-C7-O9-C10 -179°; C7-O9-C10-C11 -61°, 0.071

## C=C[C@H]1CN[C@@]2(C(=O)Oc3cccnn3)CCCC[C@@H]2C1

1: C1-C2-C3-C4 129°; N5-C6-C7-O8 -122°; C6-C7-O9-C10 -173°; C7-O9-C10-C11 -63°; C2 on C3 axial; C7 on C6 axial; C16 on C6 equatorial; C19 on C20 equatorial; N5 on C6 equatorial; C7 on C6 axial; C21 on C20 equatorial, 0.000
2: C1-C2-C3-C4 127°; N5-C6-C7-O8 -130°; C6-C7-O9-C10 177°; C7-O9-C10-C11 62°; C2 on C3 axial; C7 on C6 axial; C16 on C6 equatorial; C19 on C20 equatorial; N5 on C6 equatorial; C7 on C6 axial; C21 on C20 equatorial, 0.006
3: C1-C2-C3-C4 127°; N5-C6-C7-O8 41°; C6-C7-O9-C10 -176°; C7-O9-C10-C11 -64°; C2 on C3 axial; C7 on C6 axial; C16 on C6 equatorial; C19 on C20 equatorial; N5 on C6 equatorial; C7 on C6 axial; C21 on C20 equatorial, 0.064
4: C1-C2-C3-C4 -7°; N5-C6-C7-O8 41°; C6-C7-O9-C10 174°; C7-O9-C10-C11 95°; C2 on C3 axial; C7 on C6 axial; C16 on C6 equatorial; C19 on C20 equatorial; N5 on C6 equatorial; C7 on C6 axial; C21 on C20 equatorial, 0.089
5: C1-C2-C3-C4 -141°; N5-C6-C7-O8 38°; C6-C7-O9-C10 -171°; C7-O9-C10-C11 -91°; C2 on C3 axial; C7 on C6 axial; C16 on C6 equatorial; C19 on C20 equatorial; N5 on C6 equatorial; C7 on C6 axial; C21 on C20 equatorial, 0.105

## N#C[C@]12C[C@H](O)[C@H](Br)[C@@H]1CCN2

1: C4-C5-O6-H16 -143°, 0.000
2: C4-C5-O6-H16 -75°, 0.096
3: C4-C5-O6-H16 70°, 0.133
4: C4-C5-O6-H16 68°, 0.282

## N#C[C@]12C[C@H](O)[C@@H](Br)[C@H]1CCN2

1: C4-C5-O6-H16 -180°, 0.000
2: C4-C5-O6-H16 92°, 0.084
3: C4-C5-O6-H16 -177°, 0.095
4: C4-C5-O6-H16 -178°, 0.130